Calculated conformers (gas phase, atoms numbered as in the SMILES, hydrogens last, from a machine-learned potential, ±0.004 eV)

Cc1ncc(COc2conc2CNc2c[nH]nn2)nc1C(=O)O:

conformer,shape,ΔE (eV)
1,C4-C5-C6-O7 68°; C5-C6-O7-C8 -175°; C6-O7-C8-C9 -5°; N11-C12-C13-N14 98°; C12-C13-N14-C15 78°; hydrogen bond O24-H···N20 1.96 Å,0.000
2,C4-C5-C6-O7 56°; C5-C6-O7-C8 63°; C6-O7-C8-C9 8°; N11-C12-C13-N14 -139°; C12-C13-N14-C15 52°,0.005
3,C4-C5-C6-O7 -97°; C5-C6-O7-C8 63°; C6-O7-C8-C9 87°; N11-C12-C13-N14 135°; C12-C13-N14-C15 166°; hydrogen bond O24-H···N20 2.01 Å,0.005
4,C4-C5-C6-O7 -56°; C5-C6-O7-C8 172°; C6-O7-C8-C9 12°; N11-C12-C13-N14 -131°; C12-C13-N14-C15 50°,0.063
5,C4-C5-C6-O7 92°; C5-C6-O7-C8 118°; C6-O7-C8-C9 92°; N11-C12-C13-N14 134°; C12-C13-N14-C15 170°,0.111

Cc1ncc(CS[C@@H]2CC[C@@H]3CSC[C@@H]32)c(CN)c1O:

conformer,shape,ΔE (eV)
1,C4-C5-C6-S7 -110°; C5-C6-S7-C8 56°; C6-S7-C8-C9 -173°; C5-C16-C17-N18 140°; C16-C17-N18-H40 173°; hydrogen bond O20-H···N18 1.80 Å,0.000
2,C4-C5-C6-S7 110°; C5-C6-S7-C8 -58°; C6-S7-C8-C9 -71°; C5-C16-C17-N18 129°; C16-C17-N18-H40 175°; hydrogen bond O20-H···N18 1.87 Å,0.009
3,C4-C5-C6-S7 111°; C5-C6-S7-C8 -62°; C6-S7-C8-C9 -67°; C5-C16-C17-N18 132°; C16-C17-N18-H40 175°; hydrogen bond O20-H···N18 1.85 Å,0.009
4,C4-C5-C6-S7 -110°; C5-C6-S7-C8 60°; C6-S7-C8-C9 -173°; C5-C16-C17-N18 141°; C16-C17-N18-H40 172°; hydrogen bond O20-H···N18 1.80 Å,0.014
5,C4-C5-C6-S7 65°; C5-C6-S7-C8 59°; C6-S7-C8-C9 -170°; C5-C16-C17-N18 133°; C16-C17-N18-H40 176°; hydrogen bond O20-H···N18 1.84 Å,0.132